## Calculated enthalpies of homolysis (isolated molecules, 298.15 K, some bonds left out, ±2 kJ/mol)

### Cc1ccc(CC(=O)C=C(O)S(C)=O)cc1

bond	radicals formed	enthalpy of homolysis (kJ/mol)
C-O	Cc1ccc(CC(=O)C=[C]S(C)=O)cc1 + hydroxyl radical ([OH])	494.9
C-H	Cc1ccc(CC(=O)[C]=C(O)S(C)=O)cc1 + hydrogen atom ([H])	472.1
C-H	Cc1c[c]c(CC(=O)C=C(O)S(C)=O)cc1 + hydrogen atom ([H])	471.8
C-H	Cc1[c]cc(CC(=O)C=C(O)S(C)=O)cc1 + hydrogen atom ([H])	471.0
C-C	Cc1ccc(C[C]=O)cc1 + [CH]=C(O)S(C)=O	436.9
C-C	methyl radical ([CH3]) + CS(=O)C(O)=CC(=O)Cc1cc[c]cc1	433.6
C-H	[CH2]S(=O)C(O)=CC(=O)Cc1ccc(C)cc1 + hydrogen atom ([H])	428.7
C-C	Cc1cc[c]cc1 + [CH2]C(=O)C=C(O)S(C)=O	405.8
O-H	Cc1ccc(CC(=O)C=C([O])S(C)=O)cc1 + hydrogen atom ([H])	395.5
C-H	[CH2]c1ccc(CC(=O)C=C(O)S(C)=O)cc1 + hydrogen atom ([H])	374.2
C-H	Cc1ccc([CH]C(=O)C=C(O)S(C)=O)cc1 + hydrogen atom ([H])	342.5
C-C	[CH2]c1ccc(C)cc1 + CS(=O)C(O)=C[C]=O	309.0
C-S	Cc1ccc(CC(=O)C=C(O)[S]=O)cc1 + methyl radical ([CH3])	222.3

### N#CC(O)=CC(=O)CC(=O)O

bond	radicals formed	enthalpy of homolysis (kJ/mol)
C-H	N#CC(O)=[C]C(=O)CC(=O)O + hydrogen atom ([H])	491.4
O-H	N#CC(O)=CC(=O)CC([O])=O + hydrogen atom ([H])	464.5
C-O	N#C[C]=CC(=O)CC(=O)O + hydroxyl radical ([OH])	462.2
C-O	N#CC(O)=CC(=O)C[C]=O + hydroxyl radical ([OH])	456.4
C-C	[CH]=C(O)C#N + O=[C]CC(=O)O	448.8
O-H	N#CC([O])=CC(=O)CC(=O)O + hydrogen atom ([H])	395.5
C-H	N#CC(O)=CC(=O)[CH]C(=O)O + hydrogen atom ([H])	384.1
C-C	[CH2]C(=O)C=C(O)C#N + O=[C]O	348.2
C-C	N#CC(O)=C[C]=O + [CH2]C(=O)O	346.9

### N#CCC(=O)C=C(O)C(F)F

bond	radicals formed	enthalpy of homolysis (kJ/mol)
C-O	N#CCC(=O)C=[C]C(F)F + hydroxyl radical ([OH])	503.0
C-H	N#CCC(=O)[C]=C(O)C(F)F + hydrogen atom ([H])	495.9
C-C	[C]#N + [CH2]C(=O)C=C(O)C(F)F	464.5
C-C	N#CC[C]=O + [CH]=C(O)C(F)F	457.0
C-F	N#CCC(=O)C=C(O)[CH]F + fluorine atom ([F])	438.4
O-H	N#CCC(=O)C=C([O])C(F)F + hydrogen atom ([H])	402.2
C-H	N#CCC(=O)C=C(O)[C](F)F + hydrogen atom ([H])	384.8
C-H	N#C[CH]C(=O)C=C(O)C(F)F + hydrogen atom ([H])	372.7
C-C	[CH2]C#N + O=[C]C=C(O)C(F)F	330.9

### N#CCC(=O)C=C(O)c1ccc([N+](=O)[O-])cc1

bond	radicals formed	enthalpy of homolysis (kJ/mol)
C-H	N#CCC(=O)[C]=C(O)c1ccc([N+](=O)[O-])cc1 + hydrogen atom ([H])	485.9
C-H	N#CCC(=O)C=C(O)c1c[c]c([N+](=O)[O-])cc1 + hydrogen atom ([H])	484.6
C-H	N#CCC(=O)C=C(O)c1[c]cc([N+](=O)[O-])cc1 + hydrogen atom ([H])	472.9
C-O	N#CCC(=O)C=[C]c1ccc([N+](=O)[O-])cc1 + hydroxyl radical ([OH])	470.8
C-C	[C]#N + [CH2]C(=O)C=C(O)c1ccc([N+](=O)[O-])cc1	469.4
C-C	N#CC[C]=O + [CH]=C(O)c1ccc([N+](=O)[O-])cc1	468.7
O-H	N#CCC(=O)C=C([O])c1ccc([N+](=O)[O-])cc1 + hydrogen atom ([H])	405.9
C-H	N#C[CH]C(=O)C=C(O)c1ccc([N+](=O)[O-])cc1 + hydrogen atom ([H])	373.5
C-C	[CH2]C#N + O=[C]C=C(O)c1ccc([N+](=O)[O-])cc1	335.5

### N#CCC(O)=CC(=O)CF

bond	radicals formed	enthalpy of homolysis (kJ/mol)
C-O	N#CC[C]=CC(=O)CF + hydroxyl radical ([OH])	511.0
C-H	N#CCC(O)=[C]C(=O)CF + hydrogen atom ([H])	497.4
C-C	[CH]=C(O)CC#N + O=[C]CF	460.4
C-C	[C]#N + [CH2]C(O)=CC(=O)CF	445.6
C-F	[CH2]C(=O)C=C(O)CC#N + fluorine atom ([F])	431.9
O-H	N#CCC([O])=CC(=O)CF + hydrogen atom ([H])	402.4
C-H	N#CCC(O)=CC(=O)[CH]F + hydrogen atom ([H])	380.8
C-C	N#CCC(O)=C[C]=O + [CH2]F	368.9
C-H	N#C[CH]C(O)=CC(=O)CF + hydrogen atom ([H])	354.7

### N#Cc1ccc(CC(=O)C=CO)cc1

bond	radicals formed	enthalpy of homolysis (kJ/mol)
C-C	[C]#N + O=C(C=CO)Cc1cc[c]cc1	559.7
C-O	[CH]=CC(=O)Cc1ccc(C#N)cc1 + hydroxyl radical ([OH])	498.5
C-H	N#Cc1ccc(CC(=O)[C]=CO)cc1 + hydrogen atom ([H])	487.4
C-H	N#Cc1[c]cc(CC(=O)C=CO)cc1 + hydrogen atom ([H])	479.2
C-H	N#Cc1c[c]c(CC(=O)C=CO)cc1 + hydrogen atom ([H])	474.2
C-C	N#Cc1ccc(C[C]=O)cc1 + [CH]=CO	452.0
C-C	N#Cc1cc[c]cc1 + [CH2]C(=O)C=CO	404.6
O-H	N#Cc1ccc(CC(=O)C=C[O])cc1 + hydrogen atom ([H])	396.9
C-H	N#Cc1ccc([CH]C(=O)C=CO)cc1 + hydrogen atom ([H])	347.2
C-C	[CH2]c1ccc(C#N)cc1 + O=[C]C=CO	312.0

### NC(=O)C(O)=CC(=O)CC1CC1

bond	radicals formed	enthalpy of homolysis (kJ/mol)
C-O	NC(=O)[C]=CC(=O)CC1CC1 + hydroxyl radical ([OH])	510.8
N-H	[NH]C(=O)C(O)=CC(=O)CC1CC1 + hydrogen atom ([H])	488.9
C-H	NC(=O)C(O)=[C]C(=O)CC1CC1 + hydrogen atom ([H])	478.2
C-H	NC(=O)C(O)=CC(=O)CC1[CH]C1 + hydrogen atom ([H])	455.1
C-H	NC(=O)C(O)=CC(=O)C[C]1CC1 + hydrogen atom ([H])	445.2
C-C	[CH]=C(O)C(N)=O + O=[C]CC1CC1	442.5
O-H	NC(=O)C([O])=CC(=O)CC1CC1 + hydrogen atom ([H])	398.4
C-C	[CH2]C(=O)C=C(O)C(N)=O + [CH]1CC1	385.0
C-H	NC(=O)C(O)=CC(=O)[CH]C1CC1 + hydrogen atom ([H])	367.6
C-C	NC(=O)C(O)=C[C]=O + [CH2]C1CC1	361.7

### NC(=O)C(O)=CC(=O)COc1ccccc1

bond	radicals formed	enthalpy of homolysis (kJ/mol)
C-O	NC(=O)[C]=CC(=O)COc1ccccc1 + hydroxyl radical ([OH])	509.1
N-H	[NH]C(=O)C(O)=CC(=O)COc1ccccc1 + hydrogen atom ([H])	488.0
C-H	NC(=O)C(O)=[C]C(=O)COc1ccccc1 + hydrogen atom ([H])	482.1
C-H	NC(=O)C(O)=CC(=O)COc1cc[c]cc1 + hydrogen atom ([H])	476.0
C-H	NC(=O)C(O)=CC(=O)COc1c[c]ccc1 + hydrogen atom ([H])	471.4
C-H	NC(=O)C(O)=CC(=O)COc1[c]cccc1 + hydrogen atom ([H])	470.5
C-C	[CH]=C(O)C(N)=O + O=[C]COc1ccccc1	447.0
C-N	amino radical ([NH2]) + O=[C]C(O)=CC(=O)COc1ccccc1	436.5
C-O	NC(=O)C(O)=CC(=O)C[O] + phenyl radical ([c]1ccccc1)	427.4
O-H	NC(=O)C([O])=CC(=O)COc1ccccc1 + hydrogen atom ([H])	403.8
C-C	NC(=O)C(O)=C[C]=O + [CH2]Oc1ccccc1	357.5
C-H	NC(=O)C(O)=CC(=O)[CH]Oc1ccccc1 + hydrogen atom ([H])	356.0
C-O	[CH2]C(=O)C=C(O)C(N)=O + phenoxy radical ([O]c1ccccc1)	244.5